Deprotonation enthalpy by substituent (calculated, gas phase, 298.15 K, ±1.8 kJ/mol):

substituent: molecule; product; deprotonation enthalpy (kJ/mol)
fluoro: Fc1c[nH]cn1; Fc1c[n-]cn1; 1437
methyl: Cc1c[nH]cn1; Cc1c[n-]cn1; 1468
isopropyl: CC(C)c1c[nH]cn1; CC(C)c1c[n-]cn1; 1461
phenyl: c1ccc(-c2c[nH]cn2)cc1; c1ccc(-c2c[n-]cn2)cc1; 1430
trifluoromethyl: FC(F)(F)c1c[nH]cn1; FC(F)(F)c1c[n-]cn1; 1403
acetyl: CC(=O)c1c[nH]cn1; CC(=O)c1c[n-]cn1; 1409
carboxy: O=C(O)c1c[nH]cn1; O=C(O)c1c[n-]cn1; 1382
ethyl: CCc1c[nH]cn1; CCc1c[n-]cn1; 1464
carbamoyl: NC(=O)c1c[nH]cn1; NC(=O)c1c[n-]cn1; 1414
methylthio: CSc1c[nH]cn1; CSc1c[n-]cn1; 1433
benzyl: c1ccc(Cc2c[nH]cn2)cc1; c1ccc(Cc2c[n-]cn2)cc1; 1447
methoxy: COc1c[nH]cn1; COc1c[n-]cn1; 1460
acetoxy: CC(=O)Oc1c[nH]cn1; CC(=O)Oc1c[n-]cn1; 1424
aminomethyl: NCc1c[nH]cn1; NCc1c[n-]cn1; 1450
nitro: O=[N+]([O-])c1c[nH]cn1; O=[N+]([O-])c1c[n-]cn1; 1368
hydroxymethyl: OCc1c[nH]cn1; OCc1c[n-]cn1; 1437
acetamido: CC(=O)Nc1c[nH]cn1; CC(=O)Nc1c[n-]cn1; 1436
chloro: Clc1c[nH]cn1; Clc1c[n-]cn1; 1423
bromo: Brc1c[nH]cn1; Brc1c[n-]cn1; 1418
amino: Nc1c[nH]cn1; Nc1c[n-]cn1; 1469
methoxycarbonyl: COC(=O)c1c[nH]cn1; COC(=O)c1c[n-]cn1; 1413
tert-butyl: CC(C)(C)c1c[nH]cn1; CC(C)(C)c1c[n-]cn1; 1459
ethynyl: C#Cc1c[nH]cn1; C#Cc1c[n-]cn1; 1424
formyl: O=Cc1c[nH]cn1; O=Cc1c[n-]cn1; 1399
dimethylamino: CN(C)c1c[nH]cn1; CN(C)c1c[n-]cn1; 1464
hydroxy: Oc1c[nH]cn1; Oc1c[n-]cn1; 1459
cyclopropyl: c1nc(C2CC2)c[nH]1; c1nc(C2CC2)c[n-]1; 1460
vinyl: C=Cc1c[nH]cn1; C=Cc1c[n-]cn1; 1442
cyano: N#Cc1c[nH]cn1; N#Cc1c[n-]cn1; 1380